Computed bond dissociation enthalpies (gas phase, 298.15 K, some bonds left out, from a machine-learned potential, ±1.9 kJ/mol)

COCC(=O)OCBr

bond: radicals formed, bond dissociation enthalpy (kJ/mol)
- C-Br: [CH2]OC(=O)COC + [Br], 281.9
- C-O: C[O] + [CH2]C(=O)OCBr, 327.7
- C-O: [CH3] + [O]CC(=O)OCBr, 355.3
- C-H: CO[CH]C(=O)OCBr + [H], 361.8
- C-O: COCC([O])=O + [CH2]Br, 363.7
- C-C: [CH2]OC + O=[C]OCBr, 368.5
- C-O: COC[C]=O + [O]CBr, 396.1
- C-H: [CH2]OCC(=O)OCBr + [H], 408.7
- C-H: COCC(=O)O[CH]Br + [H], 414.0

Oc1ccccc1S

- S-H: Oc1ccccc1[S] + [H], 317.7
- O-H: [O]c1ccccc1S + [H], 350.2
- C-S: Oc1[c]cccc1 + [SH], 380.3
- C-H: Oc1c[c]ccc1S + [H], 471.7
- C-H: Oc1ccc[c]c1S + [H], 473.8
- C-H: Oc1cc[c]cc1S + [H], 475.7
- C-O: [OH] + Sc1[c]cccc1, 478.0
- C-H: Oc1[c]cccc1S + [H], 479.8

CN(C)C=S

- C-H: [CH2]N(C)C=S + [H], 382.5
- C-H: CN(C)[C]=S + [H], 384.0
- C-N: C[N]C + [CH]=S, 396.9

[N-]=[N+]=CC(=O)CCCl

- C-C: [N-]=[N+]=C[C]=O + [CH2]CCl, 346.9
- C-C: [CH2]C(=O)C=[N+]=[N-] + [CH2]Cl, 348.3
- C-Cl: [CH2]CC(=O)C=[N+]=[N-] + [Cl], 352.7
- C-C: [CH]=[N+]=[N-] + O=[C]CCCl, 374.4
- C-H: [N-]=[N+]=CC(=O)[CH]CCl + [H], 391.1
- C-H: [N-]=[N+]=CC(=O)C[CH]Cl + [H], 409.5
- C-H: [N-]=[N+]=[C]C(=O)CCCl + [H], 441.9